**Bond dissociation enthalpies (calculated, isolated molecules, 298.15 K, some bonds left out, machine-learned potential, ±2 kJ/mol)**

**CC1CCCNC1C(F)F**

bond: radicals formed; bond dissociation enthalpy (kJ/mol)
C-C: [CH3] + FC(F)C1[CH]CCCN1; 372
C-C: CC1[CH]NCCC1 + F[CH]F; 366
C-F: CC1CCCNC1[CH]F + [F]; 506
C-H: [CH2]C1CCCNC1C(F)F + [H]; 424
C-H: C[C]1CCCNC1C(F)F + [H]; 413
C-H: CC1[CH]CCNC1C(F)F + [H]; 416
C-H: CC1C[CH]CNC1C(F)F + [H]; 420
C-H: CC1CC[CH]NC1C(F)F + [H]; 386
N-H: CC1CCC[N]C1C(F)F + [H]; 400
C-H: CC1CCCN[C]1C(F)F + [H]; 377
C-H: CC1CCCNC1[C](F)F + [H]; 425

**CC1CCCOC1**

C-C: [CH3] + [CH]1CCCOC1; 379
C-H: [CH2]C1CCCOC1 + [H]; 426
C-H: C[C]1CCCOC1 + [H]; 412
C-H: CC1[CH]CCOC1 + [H]; 415
C-H: CC1C[CH]COC1 + [H]; 420
C-H: CC1CC[CH]OC1 + [H]; 402
C-H: CC1[CH]OCCC1 + [H]; 402

**CC1CCCONC1C(F)(F)F**

C-C: [CH3] + FC(F)(F)C1[CH]CCCON1; 359
C-C: CC1[CH]NOCCC1 + F[C](F)F; 379
C-F: CC1CCCONC1[C](F)F + [F]; 524
C-H: [CH2]C1CCCONC1C(F)(F)F + [H]; 424
C-H: C[C]1CCCONC1C(F)(F)F + [H]; 393
C-H: CC1[CH]CCONC1C(F)(F)F + [H]; 409
C-H: CC1C[CH]CONC1C(F)(F)F + [H]; 405
C-H: CC1CC[CH]ONC1C(F)(F)F + [H]; 406
N-H: CC1CCCO[N]C1C(F)(F)F + [H]; 371
C-H: CC1CCCON[C]1C(F)(F)F + [H]; 383

**CC1CCCS1**

C-C: [CH3] + [CH]1CCCS1; 341
C-H: [CH2]C1CCCS1 + [H]; 421
C-H: C[C]1CCCS1 + [H]; 379
C-H: CC1[CH]CCS1 + [H]; 413
C-H: CC1C[CH]CS1 + [H]; 412
C-H: CC1CC[CH]S1 + [H]; 382

**CC1CCCc2cccc(OC(=O)C3CC(C(F)F)CO3)c21**

C-C: [CH3] + O=C(Oc1cccc2c1[CH]CCC2)C1CC(C(F)F)CO1; 319
C-O: CC1CCCc2cccc([O])c21 + O=[C]C1CC(C(F)F)CO1; 312
C-C: CC1CCCc2cccc(O[C]=O)c21 + FC(F)C1C[CH]OC1; 362
C-C: CC1CCCc2cccc(OC(=O)C3C[CH]CO3)c21 + F[CH]F; 391
C-F: CC1CCCc2cccc(OC(=O)C3CC([CH]F)CO3)c21 + [F]; 506
C-H: [CH2]C1CCCc2cccc(OC(=O)C3CC(C(F)F)CO3)c21 + [H]; 425
C-H: C[C]1CCCc2cccc(OC(=O)C3CC(C(F)F)CO3)c21 + [H]; 371
C-H: CC1[CH]CCc2cccc(OC(=O)C3CC(C(F)F)CO3)c21 + [H]; 418
C-H: CC1C[CH]Cc2cccc(OC(=O)C3CC(C(F)F)CO3)c21 + [H]; 414
C-H: CC1CC[CH]c2cccc(OC(=O)C3CC(C(F)F)CO3)c21 + [H]; 359
C-H: CC1CCCc2[c]ccc(OC(=O)C3CC(C(F)F)CO3)c21 + [H]; 473
C-H: CC1CCCc2c[c]cc(OC(=O)C3CC(C(F)F)CO3)c21 + [H]; 474
C-H: CC1CCCc2cc[c]c(OC(=O)C3CC(C(F)F)CO3)c21 + [H]; 481
C-H: CC1CCCc2cccc(OC(=O)[C]3CC(C(F)F)CO3)c21 + [H]; 362
C-H: CC1CCCc2cccc(OC(=O)C3[CH]C(C(F)F)CO3)c21 + [H]; 415
C-H: CC1CCCc2cccc(OC(=O)C3C[C](C(F)F)CO3)c21 + [H]; 411
C-H: CC1CCCc2cccc(OC(=O)C3CC([C](F)F)CO3)c21 + [H]; 424
C-H: CC1CCCc2cccc(OC(=O)C3CC(C(F)F)[CH]O3)c21 + [H]; 398

**CC1CCCc2nc[nH]c21**

C-C: [CH3] + [CH]1CCCc2nc[nH]c21; 317
C-H: [CH2]C1CCCc2nc[nH]c21 + [H]; 424
C-H: C[C]1CCCc2nc[nH]c21 + [H]; 353
C-H: CC1[CH]CCc2nc[nH]c21 + [H]; 416
C-H: CC1C[CH]Cc2nc[nH]c21 + [H]; 414
C-H: CC1CC[CH]c2nc[nH]c21 + [H]; 371
C-H: CC1CCCc2n[c][nH]c21 + [H]; 486
N-H: CC1CCCC2=C1[N]C=N2 + [H]; 376

**CC1CCN(C=Cc2cn(C#N)cn2)O1**

C-C: [CH3] + N#Cn1cnc(C=CN2CC[CH]O2)c1; 367
C-N: CC1CC[N]O1 + [CH]=Cc1cn(C#N)cn1; 342
C-C: [CH]=CN1CCC(C)O1 + N#Cn1c[c]nc1; 536
C-N: CC1CCN(C=CC2=C[N]C=N2)O1 + [C]#N; 377
C-H: [CH2]C1CCN(C=Cc2cn(C#N)cn2)O1 + [H]; 432
C-H: C[C]1CCN(C=Cc2cn(C#N)cn2)O1 + [H]; 396
C-H: CC1[CH]CN(C=Cc2cn(C#N)cn2)O1 + [H]; 417
C-H: CC1C[CH]N(C=Cc2cn(C#N)cn2)O1 + [H]; 382
C-H: CC1CCN([C]=Cc2cn(C#N)cn2)O1 + [H]; 440
C-H: CC1CCN(C=[C]c2cn(C#N)cn2)O1 + [H]; 459
C-H: CC1CCN(C=Cc2[c]n(C#N)cn2)O1 + [H]; 487
C-H: CC1CCN(C=Cc2cn(C#N)[c]n2)O1 + [H]; 493